Enthalpies of homolysis, calculated (isolated molecules, 298.15 K, from a machine-learned potential, ±0.6 kcal/mol)

COC(=O)CC(=O)N(C)CC#N:

bond: radicals formed | enthalpy of homolysis (kcal/mol)
C-N: C[N]C(=O)CC(=O)OC + [CH2]C#N | 80.8
C-C: [CH2]C(=O)OC + CN([C]=O)CC#N | 81.8
C-H: COC(=O)CC(=O)N(C)[CH]C#N + [H] | 84.9
C-C: CO[C]=O + [CH2]C(=O)N(C)CC#N | 89.3
C-O: [CH3] + CN(CC#N)C(=O)CC([O])=O | 89.3
C-N: COC(=O)CC(=O)[N]CC#N + [CH3] | 89.8
C-N: COC(=O)C[C]=O + C[N]CC#N | 92.4
C-H: [CH2]N(CC#N)C(=O)CC(=O)OC + [H] | 94.5
C-H: COC(=O)[CH]C(=O)N(C)CC#N + [H] | 95.4
C-H: [CH2]OC(=O)CC(=O)N(C)CC#N + [H] | 100.0
C-O: C[O] + CN(CC#N)C(=O)C[C]=O | 100.9
C-C: [CH2]N(C)C(=O)CC(=O)OC + [C]#N | 110.5

COC(=O)CC(=O)N(C)CC(C)=O:

C-C: [CH2]N(C)C(=O)CC(=O)OC + C[C]=O | 77.1
C-C: [CH2]C(=O)OC + CC(=O)CN(C)[C]=O | 82.1
C-N: C[N]C(=O)CC(=O)OC + [CH2]C(C)=O | 85.6
C-C: COC(=O)CC(=O)N(C)C[C]=O + [CH3] | 86.3
C-O: [CH3] + CC(=O)CN(C)C(=O)CC([O])=O | 89.3
C-C: CO[C]=O + [CH2]C(=O)N(C)CC(C)=O | 89.5
C-N: COC(=O)CC(=O)[N]CC(C)=O + [CH3] | 90.7
C-H: COC(=O)CC(=O)N(C)[CH]C(C)=O + [H] | 92.1
C-N: COC(=O)C[C]=O + C[N]CC(C)=O | 93.2
C-H: [CH2]N(CC(C)=O)C(=O)CC(=O)OC + [H] | 93.4
C-H: COC(=O)[CH]C(=O)N(C)CC(C)=O + [H] | 95.0
C-H: [CH2]C(=O)CN(C)C(=O)CC(=O)OC + [H] | 97.3
C-H: [CH2]OC(=O)CC(=O)N(C)CC(C)=O + [H] | 100.0
C-O: C[O] + CC(=O)CN(C)C(=O)C[C]=O | 100.8

COC(=O)CC(=O)N(C)CC(N)=O:

C-C: [CH2]N(C)C(=O)CC(=O)OC + N[C]=O | 83.3
C-C: [CH2]C(=O)OC + CN([C]=O)CC(N)=O | 83.5
C-C: CO[C]=O + [CH2]C(=O)N(C)CC(N)=O | 89.8
C-O: [CH3] + CN(CC(N)=O)C(=O)CC([O])=O | 90.0
C-N: C[N]C(=O)CC(=O)OC + [CH2]C(N)=O | 90.4
C-N: COC(=O)CC(=O)[N]CC(N)=O + [CH3] | 90.6
C-N: COC(=O)C[C]=O + C[N]CC(N)=O | 92.6
C-H: [CH2]N(CC(N)=O)C(=O)CC(=O)OC + [H] | 93.4
C-H: COC(=O)[CH]C(=O)N(C)CC(N)=O + [H] | 95.1
C-H: COC(=O)CC(=O)N(C)[CH]C(N)=O + [H] | 96.6
C-H: [CH2]OC(=O)CC(=O)N(C)CC(N)=O + [H] | 100.2
C-O: C[O] + CN(CC(N)=O)C(=O)C[C]=O | 101.7
C-N: COC(=O)CC(=O)N(C)C[C]=O + [NH2] | 102.7
N-H: COC(=O)CC(=O)N(C)CC([NH])=O + [H] | 115.5

COC(=O)CC(=O)N(C)CC=O:

C-C: [CH2]N(C)C(=O)CC(=O)OC + [CH]=O | 76.2
C-C: [CH2]C(=O)OC + CN([C]=O)CC=O | 81.8
C-N: C[N]C(=O)CC(=O)OC + [CH2]C=O | 83.4
C-H: COC(=O)CC(=O)N(C)[CH]C=O + [H] | 83.4
C-O: [CH3] + CN(CC=O)C(=O)CC([O])=O | 88.8
C-C: CO[C]=O + [CH2]C(=O)N(C)CC=O | 89.2
C-H: COC(=O)CC(=O)N(C)C[C]=O + [H] | 90.1
C-N: COC(=O)CC(=O)[N]CC=O + [CH3] | 91.7
C-N: COC(=O)C[C]=O + C[N]CC=O | 92.7
C-H: [CH2]N(CC=O)C(=O)CC(=O)OC + [H] | 94.4
C-H: COC(=O)[CH]C(=O)N(C)CC=O + [H] | 95.6
C-H: [CH2]OC(=O)CC(=O)N(C)CC=O + [H] | 100.2
C-O: C[O] + CN(CC=O)C(=O)C[C]=O | 101.6